Bond lengths and angles of Nc1cnc(C(=O)c2cnnnc2)s1 (computed, gas phase, atoms numbered as in the SMILES, hydrogens last):

bond	length (Å)
N1-C2	1.378
C2:C3	1.379
C3:N4	1.357
N4:C5	1.306
C5-C6	1.465
C6=O7	1.219
C6-C8	1.494
C8:C9	1.384
C9:N10	1.338
N10:N11	1.319
N11:N12	1.326
N12:C13	1.332
C5:S14	1.737
S14:C2	1.717
C13:C8	1.387

angle	value (degrees)
N1-C2-C3	127.8
N1-C2-S14	122.0
C3-C2-S14	110.1
C2-C3-N4	115.2
C3-N4-C5	111.1
N4-C5-C6	126.9
N4-C5-S14	114.9
C6-C5-S14	118.1
C5-C6-O7	120.0
C5-C6-C8	120.1
O7-C6-C8	119.9
C6-C8-C9	126.6
C6-C8-C13	118.5
C9-C8-C13	114.8